Bond dissociation enthalpies (computed, isolated molecules, 298.15 K, ±0.5 kcal/mol)

C#CCN(C)C(=O)CCCl

bond	radicals formed	bond dissociation enthalpy (kcal/mol)
C-N	C#C[CH2] + C[N]C(=O)CCCl	77.2
C-H	C#C[CH]N(C)C(=O)CCCl + [H] (hydrogen atom)	81.6
C-Cl	C#CCN(C)C(=O)C[CH2] + [Cl] (chlorine atom)	85.1
C-C	C#CCN(C)[C]=O + [CH2]CCl	85.6
C-C	C#CCN(C)C([CH2])=O + [CH2]Cl	85.9
C-N	C#CC[N]C(=O)CCCl + [CH3] (methyl radical)	91.0
C-N	C#CC[N]C + O=[C]CCCl	92.4
C-H	C#CCN([CH2])C(=O)CCCl + [H] (hydrogen atom)	94.4
C-H	C#CCN(C)C(=O)[CH]CCl + [H] (hydrogen atom)	96.1
C-H	C#CCN(C)C(=O)C[CH]Cl + [H] (hydrogen atom)	98.4
C-C	[C]#C + [CH2]N(C)C(=O)CCCl	114.9
C-H	[C]#CCN(C)C(=O)CCCl + [H] (hydrogen atom)	133.1

CS(=O)(=O)C=C[N+](=O)[O-]

bond	radicals formed	bond dissociation enthalpy (kcal/mol)
C-N	[CH]=CS(C)(=O)=O + O=[N+][O-]	66.3
C-S	[CH3] (methyl radical) + O=[N+]([O-])C=C[S](=O)=O	73.6
C-S	C[S](=O)=O + [CH]=C[N+](=O)[O-]	78.3
C-H	[CH2]S(=O)(=O)C=C[N+](=O)[O-] + [H] (hydrogen atom)	104.5
C-H	CS(=O)(=O)[C]=C[N+](=O)[O-] + [H] (hydrogen atom)	114.8
C-H	CS(=O)(=O)C=[C][N+](=O)[O-] + [H] (hydrogen atom)	117.2

CC(CS)CC#N

bond	radicals formed	bond dissociation enthalpy (kcal/mol)
C-S	[CH2]C(C)CC#N + [SH] (sulfanyl radical)	75.6
C-C	C[CH]CS + [CH2]C#N	81.8
C-C	C[CH]CC#N + [CH2]S	84.1
S-H	CC(C[S])CC#N + [H] (hydrogen atom)	87.0
C-C	[CH3] (methyl radical) + N#CC[CH]CS	89.5
C-H	CC([CH]C#N)CS + [H] (hydrogen atom)	93.9
C-H	CC([CH]S)CC#N + [H] (hydrogen atom)	95.0
C-H	C[C](CS)CC#N + [H] (hydrogen atom)	96.8
C-H	[CH2]C(CS)CC#N + [H] (hydrogen atom)	102.3
C-C	[CH2]C(C)CS + [C]#N	122.4

CCOc1cc[nH]c1

bond	radicals formed	bond dissociation enthalpy (kcal/mol)
C-O	[CH2]C (ethyl radical) + [O]c1cc[nH]c1	60.0
N-H	CCOC1=C[N]C=C1 + [H] (hydrogen atom)	87.6
C-C	[CH3] (methyl radical) + [CH2]Oc1cc[nH]c1	88.5
C-H	C[CH]Oc1cc[nH]c1 + [H] (hydrogen atom)	96.0
C-H	[CH2]COc1cc[nH]c1 + [H] (hydrogen atom)	102.6
C-O	CC[O] + [c]1cc[nH]c1	104.3
C-H	CCOc1[c][nH]cc1 + [H] (hydrogen atom)	117.9
C-H	CCOc1c[c][nH]c1 + [H] (hydrogen atom)	119.5
C-H	CCOc1[c]c[nH]c1 + [H] (hydrogen atom)	120.4